Calculated geometry (isolated molecules, Å, at the energy minimum)

C[Si](C)(C)[C@H](C=O)/C=C\C1CCC1, C11H20OSi

Rotational constants (GHz): 1.061, 0.400, 0.341

33
C[Si](C)(C)[C@H](C=O)/C=C\C1CCC1
H -2.352 1.672 3.202
H 3.478 -1.704 -0.732
H 1.104 0.784 0.908
H -1.578 -1.116 0.071
H -0.620 1.416 3.392
H 0.274 -2.780 -2.266
C 0.442 1.406 0.301
O 0.612 3.733 -0.263
H -2.555 1.573 -1.077
H -2.671 -0.865 1.434
H -0.219 -3.092 -0.589
C 2.600 -2.000 -1.302
H 2.262 -4.201 -1.727
C 0.797 2.837 0.530
H 2.147 -3.717 -0.026
Si -1.319 1.151 1.021
H -3.527 2.007 0.330
C 1.237 -1.373 -0.903
C -1.661 -0.680 1.066
H 1.215 -1.211 0.175
C 0.440 1.020 -1.143
H -0.965 -1.202 1.726
H -2.234 3.080 -0.219
H 0.133 1.807 -1.820
H 1.214 3.062 1.529
H 2.791 -1.838 -2.363
C -2.521 2.035 -0.091
C -1.378 1.862 2.748
C 1.987 -3.393 -1.053
H -1.223 2.942 2.741
H 0.724 -0.292 -2.727
C 0.771 -0.175 -1.648
C 0.595 -2.749 -1.225

C[Si](C)(C)[C@H](C=O)/C=C/c1ccc(F)cc1, C13H17FOSi

Rotational constants (GHz): 1.016, 0.189, 0.179

33
C[Si](C)(C)[C@H](C=O)/C=C/c1ccc(F)cc1
H 4.423 0.317 1.444
H 3.735 1.827 2.048
C -2.350 -0.412 -0.239
H -1.337 1.060 0.986
C 1.461 2.401 -0.290
F -5.638 -1.685 -2.373
O 1.969 -2.228 1.889
C -2.296 -1.576 -1.016
C -1.207 0.077 0.541
H -3.367 -2.906 -2.336
C -3.546 0.310 -0.216
H -1.382 -2.150 -1.069
H 0.096 -1.570 0.346
C -0.060 -0.579 0.754
H -3.605 1.214 0.375
H 2.894 -1.322 -0.751
C 1.887 -1.071 2.236
C -4.663 -0.110 -0.929
H -5.590 0.444 -0.911
H 0.494 2.189 -0.746
C 2.574 -0.347 -1.123
H 0.789 0.746 2.233
C 3.894 1.225 1.152
H 2.467 -0.711 3.104
C -4.568 -1.267 -1.675
C 1.093 -0.029 1.524
C -3.400 -2.010 -1.734
H 3.346 0.030 -1.795
Si 2.287 0.834 0.286
H 2.081 2.902 -1.035
H 4.550 1.790 0.488
H 1.663 -0.492 -1.704
H 1.306 3.096 0.536

C[Si](C)(C)[C@H](C=O)/C=C\c1ccc(F)cc1, C13H17FOSi

Rotational constants (GHz): 0.831, 0.252, 0.237

33
C[Si](C)(C)[C@H](C=O)/C=C\c1ccc(F)cc1
C 2.909 1.279 2.284
H -2.659 -2.353 -0.311
C -1.439 -0.541 -0.052
C -1.633 0.790 -2.805
C 0.624 -0.295 2.497
H 1.907 -1.728 3.484
C -0.598 -2.087 -2.572
H -0.971 2.499 1.588
C 2.956 0.027 2.869
C 1.118 0.231 -1.546
H -0.069 -2.052 -3.526
H 1.637 0.267 -2.506
H 1.121 1.234 -1.121
C 0.536 0.953 1.873
H -1.601 1.797 -2.387
H -0.087 -2.814 -1.939
F 4.128 -0.424 3.346
O -3.812 -0.712 -0.368
H -2.483 1.351 0.208
C -0.732 1.474 1.327
H -2.677 0.476 -2.845
H -1.606 -2.455 -2.767
H -1.253 0.838 -3.827
H 3.807 1.875 2.219
H -0.760 -1.182 0.510
H 1.638 2.714 1.336
C -1.590 0.827 0.525
H -0.269 -0.892 2.621
C 1.692 1.736 1.796
H 1.689 -0.416 -0.878
Si -0.619 -0.393 -1.786
C 1.832 -0.769 2.994
C -2.736 -1.253 -0.241

C[Si](C)(C)/C=C/[C@H](C=O)B(O)O, C7H15BO3Si

Rotational constants (GHz): 1.232, 0.387, 0.346

27
C[Si](C)(C)/C=C/[C@H](C=O)B(O)O
C -2.026 2.210 -0.158
H -2.950 -1.596 -0.975
H -3.509 -0.644 0.399
H -1.774 0.952 -3.162
O 3.486 0.326 2.220
H 4.396 1.024 0.101
H -0.765 -0.464 -2.878
H -3.958 -0.172 -1.238
H 2.448 -2.059 0.208
C -3.150 -0.581 -0.629
C -1.007 0.534 -2.508
O 3.741 0.358 -0.119
H -0.497 -0.320 1.417
H -1.164 2.871 -0.254
B 3.133 -0.130 0.997
O 1.709 -1.520 3.149
C 0.897 -0.658 -0.097
H -0.115 1.155 -2.605
H -2.844 2.637 -0.741
C 1.999 -1.227 0.767
C 1.414 -1.831 2.013
C -0.296 -0.238 0.348
H -2.330 2.208 0.890
H 1.145 -0.568 -1.149
H 2.983 -0.142 2.903
H 0.652 -2.610 1.847
Si -1.620 0.485 -0.746

C[Si](C)(C)/C=C/[C@H](C=O)OC(F)(F)F, C8H13F3O2Si

Rotational constants (GHz): 0.930, 0.275, 0.239

27
C[Si](C)(C)/C=C/[C@H](C=O)OC(F)(F)F
F 1.080 -4.656 -0.519
C 2.182 -2.102 -1.260
H 1.678 -2.346 0.801
H -1.469 1.619 2.572
H 0.665 3.790 0.709
O 3.342 -1.805 -1.151
H -2.840 1.461 1.474
H 1.741 -2.455 -2.208
C 0.859 2.727 0.558
C -1.536 2.484 -1.338
C 1.200 -1.968 -0.104
C 0.036 -3.992 -0.005
C -0.370 0.006 -0.020
H 1.560 2.635 -0.272
O 0.011 -2.708 -0.391
Si -0.736 1.822 0.213
C -1.910 2.005 1.652
F 0.115 -4.124 1.321
H -2.442 1.928 -1.581
H 1.729 0.103 0.248
H 1.348 2.350 1.457
C 0.856 -0.516 0.065
H -1.187 -0.685 -0.215
H -2.165 3.053 1.815
H -1.811 3.532 -1.214
F -1.074 -4.571 -0.417
H -0.860 2.412 -2.191

C[Si](C)(C)/C=C\[C@H](C=O)Oc1ccccc1, C13H18O2Si

Rotational constants (GHz): 0.839, 0.261, 0.218

34
C[Si](C)(C)/C=C\[C@H](C=O)Oc1ccccc1
H 0.396 1.904 -3.697
C -1.021 0.629 3.914
C -1.087 -0.625 -2.280
O -0.679 1.513 1.781
O -0.925 2.763 -1.451
C 1.040 1.071 0.130
H -1.435 -1.150 -3.172
Si 0.725 -0.222 -2.497
C 0.942 0.983 -3.902
H -1.048 0.539 -0.009
H -1.692 0.274 -2.170
C -0.791 -1.729 4.370
H -0.234 -2.943 2.694
H 1.994 1.234 -4.049
H -1.330 -0.250 5.835
H 1.516 -2.539 -2.074
C -0.853 2.633 -0.257
C -0.403 -0.885 2.135
H 1.287 -2.253 -3.799
C -0.417 1.331 0.401
C 1.541 0.496 -0.970
C 1.647 -1.806 -2.871
H -1.103 3.446 0.444
H -1.238 1.639 4.230
H -0.830 -2.556 5.064
C -1.070 -0.433 4.802
C -0.460 -1.944 3.042
H 2.717 -1.624 -2.984
H -0.119 -1.075 1.111
H 0.566 0.560 -4.835
C -0.689 0.402 2.578
H 1.693 1.448 0.912
H 2.630 0.450 -0.994
H -1.269 -1.283 -1.428